Computed geometry (gas phase, Å, at the energy minimum):

13
C7H4ClN
C -0.233 -0.372 -1.494
H -1.173 -1.983 -0.436
C -0.312 -0.545 0.907
C 0.790 1.338 -0.114
Cl 0.959 1.672 -2.782
C -0.722 -1.253 2.086
H -0.468 -0.753 -2.476
H 0.633 1.041 2.004
N -1.054 -1.824 3.036
C 0.471 0.819 -1.363
H 1.338 2.265 -0.040
C 0.396 0.652 1.025
C -0.625 -1.056 -0.354
SMILES: N#Cc1ccc(Cl)cc1

31
C10H15NO4S
H 1.343 -2.682 -2.050
H 2.482 -2.844 -0.710
O 2.296 0.120 -1.875
C 1.948 -0.847 -1.248
O -2.690 0.553 -1.851
H -0.799 1.586 -3.646
C 2.245 -2.267 -1.600
H -1.237 -1.495 0.471
H 3.059 -2.303 -2.315
H -1.190 1.545 0.203
H 1.992 0.639 1.920
O -0.723 -0.898 -2.256
H 1.211 1.268 -0.330
C -1.330 -0.307 2.257
O 1.208 -0.778 -0.115
S -1.274 0.339 -1.777
C -0.821 0.547 -0.052
C 0.921 0.701 1.730
H 0.342 -0.157 3.623
H 0.596 1.707 2.004
H -2.647 -0.435 0.533
H -1.831 -1.105 2.807
C 0.173 -0.333 2.562
C -1.584 -0.502 0.756
H 0.543 -1.332 2.327
H -0.807 2.609 -2.186
H 0.607 1.540 -2.545
C -1.912 0.965 2.706
C -0.470 1.668 -2.612
N -2.330 1.993 3.031
C 0.682 0.507 0.240
SMILES: CC(=O)O[C@@H]1CC[C@@H](C#N)C[C@@H]1S(C)(=O)=O

39
C13H22O3Si
O -2.388 -4.197 2.640
H 0.017 -3.444 2.618
C -0.633 -2.756 2.097
C -3.768 -4.503 2.604
C -0.985 -0.710 0.843
H -0.193 1.999 -2.141
H 0.828 3.175 0.898
C 2.922 3.338 -2.520
C -2.338 -1.018 0.782
H 2.222 3.968 -3.070
H -3.881 -5.440 3.138
C -0.426 0.510 0.163
C -0.140 -1.605 1.510
C 1.316 3.644 0.044
H -3.013 -0.343 0.271
H 4.115 1.863 0.105
C 3.267 1.290 -0.274
H 3.655 0.534 -0.959
H 0.327 0.972 0.803
H 2.812 0.776 0.573
O 1.224 0.927 -3.216
H 1.063 -0.513 -1.011
H -1.218 1.243 -0.005
H -4.356 -3.728 3.098
C 0.212 0.158 -1.179
H 3.708 3.977 -2.117
Si 2.059 2.413 -1.154
H 0.920 -1.391 1.574
H 0.580 4.274 -0.458
H -4.119 -4.625 1.578
H -1.042 -1.286 -1.587
O -0.732 -0.492 -2.032
C -1.998 -3.047 2.030
C -2.856 -2.175 1.369
C 0.689 1.366 -1.961
H -3.914 -2.373 1.304
H 0.598 0.280 -3.558
H 2.098 4.300 0.432
H 3.366 2.641 -3.229
SMILES: COc1ccc(C[C@@H](O)[C@H](O)[Si](C)(C)C)cc1

16
C4H9NO2
H 0.511 1.913 -0.391
C -0.106 0.028 -1.257
N 1.703 0.657 1.488
H 0.912 -0.168 -1.601
H 2.281 1.261 0.939
H -0.920 -1.892 -1.771
O -2.012 -1.126 -0.252
O -0.320 -0.246 1.890
H -0.652 0.472 -2.089
H 2.067 0.258 2.334
C 0.401 0.441 1.180
H -1.823 -0.874 0.660
H -0.085 -1.864 -0.221
H -1.109 1.390 0.073
C -0.092 1.049 -0.110
C -0.755 -1.298 -0.873
SMILES: NC(=O)CCCO

23
C10H10ClNO
H -4.233 -0.136 2.043
C 1.851 0.156 -1.164
C -1.865 -0.064 0.912
H 0.619 -0.824 1.830
C -2.098 -0.511 2.161
H -1.434 0.839 -1.541
C 3.147 0.709 -3.060
H 2.807 1.745 -3.089
C -0.579 -0.001 0.232
Cl -2.684 -1.500 4.920
H 4.193 0.662 -3.341
C 0.676 0.586 -1.771
C 0.621 -0.428 0.824
N -3.893 -0.888 3.833
O 3.073 0.187 -1.746
H -1.306 -0.875 2.796
C -3.443 -0.511 2.690
C -0.522 0.502 -1.066
C 1.815 -0.352 0.141
H -2.714 0.289 0.333
H 2.554 0.111 -3.754
H 0.675 0.981 -2.774
H 2.741 -0.679 0.592
SMILES: COc1ccc(/C=C/C=N\Cl)cc1

23
C10H10ClNO
H -1.681 0.851 -4.645
C 1.700 -0.786 -0.498
H -1.972 0.202 -1.143
C -0.937 -0.053 -0.976
H -0.146 1.258 2.310
O -0.318 0.231 -3.309
C -0.021 -0.076 -2.023
C -0.518 -0.382 0.312
N -0.238 1.073 4.378
H 2.726 -1.080 -0.319
Cl -1.158 2.539 4.358
H 1.322 -0.890 4.018
C 0.804 -0.733 0.580
H 1.995 -0.481 -2.606
C 0.116 0.697 3.203
H -1.248 -0.395 1.109
C 0.934 -0.496 3.088
H 1.984 -1.901 1.975
H -2.352 -0.180 -3.363
C -1.649 0.625 -3.585
H -1.922 1.513 -3.013
C 1.303 -0.453 -1.777
C 1.274 -1.083 1.925
SMILES: COc1ccc(/C=C\C=N\Cl)cc1